Computed positions (Å) and forces (kJ/mol/Å, ±0.9), a distorted molecule. Atoms in the order of the SMILES, hydrogens last

CC(=O)N[C@@H](O)/C=C\C(F)(F)F:

Energy above the relaxed shape: 28.7 kJ/mol

Positions:
C1 -1.167 -2.307 1.442
C2 -1.435 -0.989 0.865
O3 -2.512 -0.584 0.630
N4 -0.358 -0.247 0.547
C5 -0.538 1.104 0.023
O6 -1.237 1.901 0.924
C7 0.782 1.781 -0.191
C8 1.782 1.365 -0.992
C9 1.767 0.140 -1.830
F10 2.220 -0.918 -1.133
F11 0.537 -0.191 -2.308
F12 2.583 0.292 -2.883
H13 -0.164 -2.709 1.255
H14 -1.877 -3.040 1.057
H15 -1.268 -2.285 2.474
H16 0.570 -0.516 0.872
H17 -1.078 1.017 -0.896
H18 -2.152 1.539 1.013
H19 0.907 2.679 0.363
H20 2.664 1.963 -1.100

Forces:
C1 71.6 -182.6 -108.2
C2 288.1 -54.8 -14.9
O3 -407.7 126.1 -58.1
N4 184.9 53.1 1.9
C5 8.3 -53.1 72.1
O6 -117.0 23.6 43.4
C7 60.7 -90.3 -82.8
C8 -105.2 50.4 46.6
C9 -38.5 -36.5 -38.8
F10 -9.8 -5.7 -15.6
F11 91.1 23.7 31.6
F12 -24.5 -10.1 12.8
H13 -15.1 33.6 -16.7
H14 -4.8 21.4 0.3
H15 -37.2 16.3 195.2
H16 -58.2 9.2 -19.9
H17 -36.0 -6.6 -59.6
H18 110.1 20.2 -24.5
H19 6.8 53.6 29.5
H20 32.6 8.6 5.4